# Calculated bonds broken and formed (isolated molecules, 298.15 K, bond dissociation enthalpies in kJ/mol, ±1.9 kJ/mol)

CN(C)C1CCN=N1 + Br → BrC1CCN=N1 + CNC; broken C-N in CN(C)C1CCN=N1 281.3, Br-H in Br 364.7; formed C-Br in BrC1CCN=N1 231.9, N-H in CNC 392.6; ΔH 646.0 - 624.5 = 21.5 kJ/mol

CCN=CCS + N → NS + CC=NCC; broken S-C in CCN=CCS 267.6, N-H in N 448.6; formed S-N in NS 278.6, C-H in CC=NCC 381.0; ΔH 716.2 - 659.6 = 56.6 kJ/mol